Reaction energies, calculated (gas phase, 298.15 K, ±3 kJ/mol)

reaction: heat of reaction (kJ/mol)
- C=Cc1cc(OC(C)=O)on1 + Br (hydrogen bromide) → CC(=O)Oc1cc(CCBr)no1: -61.1
- CC(=O)OCC#CCO + [H][H] (hydrogen) → CC(=O)OCC=CCO: -185.5
- C=CCCCCCS + Br (hydrogen bromide) → CC(Br)CCCCCS: -83.2
- COC(=O)c1nc(C#N)co1 + ClCl (chlorine) → N#Cc1coc(C(=O)OCCl)n1 + Cl (hydrogen chloride): -112.3
- CC(=O)OC1CCN(CO)C1 + ClCl (chlorine) → CC(=O)OC1CCN(C(O)Cl)C1 + Cl (hydrogen chloride): -151.6
- C#CCNC(=O)CCc1ccccc1 + [H][H] (hydrogen) → C=CCNC(=O)CCc1ccccc1: -180.2
- ONCc1nnno1 + ClCl (chlorine) → ONC(Cl)c1nnno1 + Cl (hydrogen chloride): -112.5